Computed geometry and vibrations (isolated molecules, Å, at the energy minimum)

**C#Cc1cc(F)c(OCCc2ccc3cc(Br)ccc3c2)nn1, C18H12BrFN2O**

35
C18H12BrFN2O
C 0.5193 0.8131 2.3792
C 3.2229 -0.5798 -0.2443
C 0.8786 0.0469 -1.6614
H -2.6510 -2.9227 -0.1751
O -2.5091 -0.9243 1.5968
H -0.2961 -2.5459 0.2331
H -3.5982 -0.0237 0.0770
C -1.5872 0.0471 1.5837
H 1.4144 0.7193 2.9744
C 0.3369 1.8827 1.4798
C 1.3719 2.8567 1.3096
C -1.4790 -0.3284 -2.0467
N -0.7571 2.0277 0.7379
H 3.0881 4.3122 1.0303
Br 4.7259 1.5804 -1.3244
H -3.5159 -2.0108 -1.4148
F -0.3938 -1.1814 3.2138
C 2.0489 0.8237 -1.8408
C -0.3050 -1.7481 -0.5010
C -3.3983 -1.0178 0.4675
H -2.4079 -0.0450 -2.5248
H -4.3115 -1.4476 0.8699
H 2.1153 -2.1826 0.6167
H 2.0330 1.6693 -2.5138
C -1.4869 -1.3764 -1.0929
C 2.0985 -1.3448 -0.0687
H 4.1361 -0.7983 0.2890
C -0.4741 -0.1120 2.4292
C -0.3312 0.3601 -2.3299
C 2.2885 3.6272 1.1687
C 0.8970 -1.0431 -0.7553
H -0.3424 1.1804 -3.0348
N -1.7154 1.1003 0.8052
C 3.1783 0.5145 -1.1333
C -2.7934 -1.9290 -0.6000

Vibrational wavenumbers, cm⁻¹: 16, 26, 46, 54, 68, 93, 119, 136, 161, 178, 188, 216, 243, 247, 299, 306, 336, 357, 398, 422, 432, 435, 469, 480, 487, 502, 518, 526, 528, 576, 626, 637, 646, 669, 672, 675, 717, 729, 760, 772, 783, 805, 814, 822, 876, 896, 900, 905, 913, 961, 974, 980, 992, 998, 1038, 1073, 1088, 1148, 1150, 1171, 1179, 1186, 1206, 1233, 1256, 1270, 1276, 1288, 1323, 1363, 1367, 1392, 1396, 1409, 1419, 1438, 1468, 1483, 1502, 1511, 1539, 1590, 1616, 1634, 1650, 1676, 2176, 3045, 3089, 3101, 3153, 3159, 3172, 3176, 3192, 3198, 3211, 3227, 3460
Zero-point energy: 670.4 kJ/mol
Entropy at 298.15 K (vibrations below 60 cm^-1 counted as 60): 597.3 J/(mol K)
Rotational constants (GHz): 0.415, 0.152, 0.135

**C#Cc1cc(F)cc(NS(=O)(=O)C(C)(C)c2ccoc2C)c1, C16H16FNO3S**

38
C16H16FNO3S
O 0.3366 -2.6480 1.4518
H 0.3728 1.9891 -0.1720
C -1.6966 2.5827 -0.4033
H 1.5800 -0.5664 2.3388
C -0.4521 -0.1443 1.7510
C 2.1522 -0.0025 -2.8327
H -3.6520 -0.5552 1.7538
H -3.9182 0.9655 2.6270
H 4.2360 -0.5670 -2.9998
C 3.2866 -0.7565 -2.5242
C 0.9404 -0.2666 -2.1915
C 1.0396 0.1867 1.7711
H 1.9197 -2.8720 -0.2330
H 0.0739 0.3396 -2.4165
C 2.2934 1.9550 -4.5945
H -1.1781 -1.0613 -1.0803
C -0.9462 -0.3135 3.1901
H 1.1699 1.1565 2.2509
O -2.0543 -2.1115 1.0405
H -1.9931 -0.5955 3.2328
H -0.3589 -1.0755 3.7004
C 1.9708 -2.0669 -0.9480
H -0.8142 0.6360 3.7080
C -1.2343 0.8817 0.9746
C -2.5839 1.1082 0.9637
C 3.1580 -1.7645 -1.5877
H 2.3499 2.7404 -5.3068
H 1.4698 0.2385 0.7731
C 2.2318 1.0576 -3.7902
N -0.4026 -1.5528 -0.6582
O -2.8684 2.1440 0.1245
C 0.8534 -1.2907 -1.2523
S -0.6710 -1.7677 0.9545
F 4.2385 -2.4992 -1.2916
C -0.6652 1.8523 0.0738
H -4.6525 0.7169 1.0448
C -3.7669 0.5184 1.6441
H -1.7644 3.4084 -1.0866

Vibrational wavenumbers, cm⁻¹: 22, 25, 42, 67, 90, 112, 128, 133, 141, 191, 204, 227, 235, 240, 247, 254, 268, 281, 304, 311, 332, 336, 359, 372, 390, 416, 464, 466, 513, 525, 527, 552, 573, 609, 613, 623, 632, 635, 666, 678, 685, 694, 710, 744, 756, 860, 868, 878, 884, 901, 909, 928, 967, 973, 990, 1015, 1030, 1035, 1065, 1074, 1118, 1152, 1154, 1166, 1178, 1188, 1212, 1228, 1250, 1261, 1314, 1329, 1344, 1377, 1402, 1409, 1424, 1431, 1443, 1483, 1484, 1494, 1500, 1505, 1512, 1521, 1525, 1558, 1640, 1641, 1657, 2169, 3048, 3050, 3052, 3122, 3126, 3130, 3149, 3164, 3169, 3195, 3228, 3241, 3262, 3291, 3460, 3572
Zero-point energy: 766.2 kJ/mol
Entropy at 298.15 K (vibrations below 60 cm^-1 counted as 60): 617.9 J/(mol K)
Rotational constants (GHz): 0.400, 0.207, 0.155

**C#Cc1cc(F)cc(P(C)C)c1, C10H10FP**

22
C10H10FP
C -2.4532 -2.5296 2.9611
P 1.1182 -0.4849 -1.7446
H 1.2743 1.9508 -2.1043
H -3.0918 -3.2417 3.4216
H -0.9110 0.6652 -2.5357
C -1.7236 -1.7220 2.4399
F 0.6959 2.4093 2.5466
H -1.1514 -1.0864 -2.3801
C 0.3435 1.2917 1.8909
C 1.9238 1.0853 -2.2403
C -0.3503 -0.9946 0.5447
C -0.8557 -0.7649 1.8247
H -0.6160 -1.9132 0.0380
C 0.4912 -0.0677 -0.0766
H 2.1830 1.0040 -3.2956
H 2.8482 1.2321 -1.6837
C 0.8455 1.0906 0.6156
H 1.4983 1.8393 0.1920
C -0.4518 -0.3116 -2.6889
H -0.2409 -0.4511 -3.7489
H -0.8735 0.5991 3.5088
C -0.5029 0.4004 2.5148

Vibrational wavenumbers, cm⁻¹: 26, 90, 110, 144, 165, 207, 228, 237, 260, 270, 297, 363, 371, 418, 470, 529, 568, 574, 608, 633, 663, 688, 696, 730, 829, 859, 876, 887, 890, 910, 924, 969, 985, 1014, 1135, 1156, 1258, 1302, 1315, 1330, 1333, 1438, 1467, 1469, 1478, 1480, 1484, 1622, 1643, 2168, 3028, 3030, 3118, 3120, 3129, 3131, 3181, 3213, 3221, 3462
Zero-point energy: 437.8 kJ/mol
Entropy at 298.15 K (vibrations below 60 cm^-1 counted as 60): 457.5 J/(mol K)
Rotational constants (GHz): 1.096, 0.562, 0.391